Computed reaction energies (gas phase, 298.15 K, from a machine-learned potential, ±3 kJ/mol):

reaction: type | reaction enthalpy (kJ/mol)
C#CCOC(=O)O + CN → C#CCOC(=O)NC + O: condensation of the acid with methylamine | -39
C#CCOC(=O)O + [H][H] → C=CCOC(=O)O: hydrogenation of the C#C bond to C=C | -182
C#CCOC(=O)O + CO → C#CCOC(=O)OC + O: esterification with methanol | -20
C#CCOC(=O)O + O → C#CCO + O=C(O)O: hydrolysis of the C(=O)-O bond | 10
C#CCOC(=O)O + C → C#C + CCOC(=O)O: exchange of groups with methane | 7
C#CCOC(=O)O + ClCl → C#CC(Cl)OC(=O)O + Cl: chlorination of a saturated carbon | -109
C#CCOC(=O)O + C → C#CC + COC(=O)O: exchange of groups with methane | -2
C=Cc1ccnc(-c2ccc(OC)cc2)n1 + ClCl → C=Cc1ccnc(-c2ccc(OC)cc2Cl)n1 + Cl: chlorination of the aromatic ring | -103
C=Cc1ccnc(-c2ccc(OC)cc2)n1 + ClCl → C=Cc1nc(-c2ccc(OC)cc2)ncc1Cl + Cl: chlorination of the aromatic ring | -115
C=Cc1ccnc(-c2ccc(OC)cc2)n1 + Br → COc1ccc(-c2nccc(C(C)Br)n2)cc1: addition of hydrogen bromide to the C=C bond | -66
C=Cc1ccnc(-c2ccc(OC)cc2)n1 + Cl → COc1ccc(-c2nccc(C(C)Cl)n2)cc1: addition of hydrogen chloride to the C=C bond | -59
C=Cc1ccnc(-c2ccc(OC)cc2)n1 + O → COc1ccc(-c2nccc(CCO)n2)cc1: addition of water to the C=C bond | -39
C=Cc1ccnc(-c2ccc(OC)cc2)n1 + BrBr → COc1ccc(-c2nccc(C(Br)CBr)n2)cc1: addition of bromine to the C=C bond | -110
C=Cc1ccnc(-c2ccc(OC)cc2)n1 + O → COc1ccc(-c2nccc(C(C)O)n2)cc1: addition of water to the C=C bond | -47
C=Cc1ccnc(-c2ccc(OC)cc2)n1 + Br → COc1ccc(-c2nccc(CCBr)n2)cc1: addition of hydrogen bromide to the C=C bond | -65
C=Cc1ccc2cc(Cl)oc2c1 + C=CC=C → Clc1cc2ccc(C3CC=CCC3)cc2o1: Diels-Alder reaction with 1,3-butadiene | -157
C=Cc1ccc2cc(Cl)oc2c1 + O → CC(O)c1ccc2cc(Cl)oc2c1: addition of water to the C=C bond | -41
C=Cc1ccc2cc(Cl)oc2c1 + Cl → CC(Cl)c1ccc2cc(Cl)oc2c1: addition of hydrogen chloride to the C=C bond | -58
C=Cc1ccc2cc(Cl)oc2c1 + Cl → ClCCc1ccc2cc(Cl)oc2c1: addition of hydrogen chloride to the C=C bond | -53
C=Cc1ccc2cc(Cl)oc2c1 + Br → CC(Br)c1ccc2cc(Cl)oc2c1: addition of hydrogen bromide to the C=C bond | -68
C=Cc1ccc2cc(Cl)oc2c1 + O[N+](=O)[O-] → C=Cc1ccc2c([N+](=O)[O-])c(Cl)oc2c1 + O: nitration of the aromatic ring with nitric acid | -103
C=Cc1ccc2cc(Cl)oc2c1 + BrBr → Clc1cc2ccc(C(Br)CBr)cc2o1: addition of bromine to the C=C bond | -110
C=Cc1ccc2cc(Cl)oc2c1 + C → C=C + Cc1ccc2cc(Cl)oc2c1: exchange of groups with methane | 29
C=Cc1ccc(C2CCC2)o1 + O → CC(O)c1ccc(C2CCC2)o1: addition of water to the C=C bond | -31
C=Cc1ccc(C2CCC2)o1 + [H][H] → CCc1ccc(C2CCC2)o1: hydrogenation of the C=C bond | -113
C=Cc1ccc(C2CCC2)o1 + [H][H] → C=Cc1ccc(CCCC)o1: opening of the four-membered ring with hydrogen | -141
C=Cc1ccc(C2CCC2)o1 + O[N+](=O)[O-] → C=Cc1oc(C2CCC2)cc1[N+](=O)[O-] + O: nitration of the aromatic ring with nitric acid | -119
C=Cc1ccc(C2CCC2)o1 + [H][H] → C=Cc1ccc(C(C)CC)o1: opening of the four-membered ring with hydrogen | -147
C=Cc1ccc(C2CCC2)o1 + Cl → ClCCc1ccc(C2CCC2)o1: addition of hydrogen chloride to the C=C bond | -48
C=Cc1ccc(C2CCC2)o1 + BrBr → BrCC(Br)c1ccc(C2CCC2)o1: addition of bromine to the C=C bond | -106
C=Cc1ccc(C2CCC2)o1 + C=CC=C → C1=CCC(c2ccc(C3CCC3)o2)CC1: Diels-Alder reaction with 1,3-butadiene | -152
C#CC1CCC(=O)C(C2CC2)C1 + O → C#CC1CCC(O)(O)C(C2CC2)C1: hydration of the carbonyl group | -34
C#CC1CCC(=O)C(C2CC2)C1 + [H][H] → C#CC1CCC(=O)C(CCC)C1: opening of the three-membered ring with hydrogen | -150
C#CC1CCC(=O)C(C2CC2)C1 + [H][H] → C#CC1CCC(=O)C(C(C)C)C1: opening of the three-membered ring with hydrogen | -153
C#CC1CCC(=O)C(C2CC2)C1 + [H][H] → C#CC1CCC(O)C(C2CC2)C1: hydrogenation of the C=O bond | -64
C#CC1CCC(=O)C(C2CC2)C1 + ClCl → C#CC1(Cl)CCC(=O)C(C2CC2)C1 + Cl: chlorination of a saturated carbon | -121
C#CC1CCC(=O)C(C2CC2)C1 + ClCl → C#CC1CC(Cl)C(=O)C(C2CC2)C1 + Cl: chlorination of a saturated carbon | -118
C#CC1CCC(=O)C(C2CC2)C1 + [H][H] → C=CC1CCC(=O)C(C2CC2)C1: hydrogenation of the C#C bond to C=C | -167
C#CC1CCC(=O)C(C2CC2)C1 + CO → C#CC1CCC(O)(OC)C(C2CC2)C1: addition of methanol to the carbonyl group | -41
CSC1COC(C=O)C1 + O → CSC1COC(C(O)O)C1: hydration of the carbonyl group | -36
CSC1COC(C=O)C1 + ClCl → CSC1CC(C=O)OC1Cl + Cl: chlorination of a saturated carbon | -137
CSC1COC(C=O)C1 + OO → CS(=O)C1COC(C=O)C1 + O: oxidation of the sulfur atom with hydrogen peroxide | -211
CSC1COC(C=O)C1 + CO → COC(O)C1CC(SC)CO1: addition of methanol to the carbonyl group | -56
CSC1COC(C=O)C1 + C → C=O + CSC1COC(C)C1: exchange of groups with methane | 39
CSC1COC(C=O)C1 + C#N → CSC1COC(C(O)C#N)C1: addition of hydrogen cyanide to the carbonyl group | -63
CSC1COC(C=O)C1 + OO → CSC1COC(C(=O)O)C1 + O: oxidation of the C(=O)-H group with hydrogen peroxide | -363
CSC1COC(C=O)C1 + [H][H] → CSC1COC(CO)C1: hydrogenation of the C=O bond | -80